## Computed isomers (gas phase, 298.15 K, ±0.2 kcal/mol)

### C6H12N2O2

| isomer | ΔH relative to the lowest isomer listed (kcal/mol) |
| --- | --- |
| C[C@H]1C[C@H](/C=N\O)O[C@@H]1N | 0.0 |
| C[C@H]1C[C@H](/C=N/O)O[C@@H]1N | 0.0 |
| C[C@H]1C[C@H](/C=N/O)O[C@H]1N | 0.7 |
| C[C@H]1C[C@H](/C=N\O)O[C@H]1N | 0.9 |

### C8H12BN3O4S

| isomer | ΔH relative to the lowest isomer listed (kcal/mol) |
| --- | --- |
| N[C@H]1[C@H](/N=C/c2nc(B(O)O)co2)CS[C@@H]1O | 0.0 |
| N[C@H]1[C@H](/N=C/c2nc(B(O)O)co2)CS[C@H]1O | 1.3 |
| N[C@H]1[C@@H](/N=C/c2nc(B(O)O)co2)CS[C@H]1O | 1.8 |
| N[C@H]1[C@H](/N=C\c2nc(B(O)O)co2)CS[C@H]1O | 4.0 |